**Bonds broken and formed, computed (gas phase, 298.15 K, bond dissociation enthalpies in kJ/mol, from a machine-learned potential, ±1.8 kJ/mol)**

O=C(O)OCO + Cl → O=C(O)Cl + OCO
Broken: C-O in O=C(O)OCO 422.6, Cl-H in Cl 431.1
Formed: C-Cl in O=C(O)Cl 352.0, O-H in OCO 439.4
ΔH = 853.7 - 791.4 = 62.3 kJ/mol